Molecules relaxed and distorted: calculated positions (Å); atoms in the order of the SMILES, hydrogens last

# C=CC/C=C/C=C/C=C/c1ccc([N+](=O)[O-])cc1

58.0 kcal/mol higher:
atom x y z
C1 -4.996 -5.170 -2.164
C2 -4.310 -4.127 -2.468
C3 -4.559 -2.791 -1.663
C4 -3.342 -2.357 -0.931
C5 -2.732 -1.265 -1.192
C6 -1.471 -0.915 -0.326
C7 -0.821 0.189 -0.605
C8 0.355 0.587 0.250
C9 1.011 1.659 -0.007
C10 2.244 2.127 0.716
C11 2.803 1.444 1.748
C12 3.924 1.889 2.400
C13 4.506 3.043 2.030
N14 5.679 3.539 2.702
O15 6.255 4.485 2.323
O16 6.121 2.858 3.707
C17 4.028 3.688 1.017
C18 2.919 3.352 0.322
H19 -5.819 -5.287 -1.463
H20 -4.797 -6.164 -2.693
H21 -3.585 -4.137 -3.138
H22 -5.466 -3.010 -0.929
H23 -4.891 -2.020 -2.425
H24 -3.027 -3.073 -0.163
H25 -3.070 -0.581 -1.870
H26 -1.136 -1.616 0.476
H27 -1.124 0.903 -1.312
H28 0.709 -0.160 0.989
H29 0.759 2.452 -0.829
H30 2.302 0.516 2.078
H31 4.269 1.398 3.308
H32 4.513 4.614 0.551
H33 2.501 3.897 -0.503

Relaxed:
atom x y z
C1 -5.008 -5.246 -2.178
C2 -4.347 -4.113 -2.408
C3 -4.585 -2.828 -1.667
C4 -3.372 -2.411 -0.893
C5 -2.686 -1.278 -1.109
C6 -1.508 -0.903 -0.360
C7 -0.814 0.236 -0.568
C8 0.359 0.594 0.190
C9 1.061 1.725 -0.019
C10 2.254 2.148 0.709
C11 2.782 1.430 1.793
C12 3.918 1.866 2.451
C13 4.536 3.033 2.021
N14 5.740 3.495 2.713
O15 6.270 4.520 2.309
O16 6.145 2.828 3.654
C17 4.046 3.772 0.957
C18 2.905 3.322 0.310
H19 -5.789 -5.298 -1.430
H20 -4.788 -6.147 -2.732
H21 -3.565 -4.093 -3.159
H22 -5.431 -2.964 -0.988
H23 -4.849 -2.035 -2.369
H24 -3.028 -3.095 -0.124
H25 -3.020 -0.592 -1.881
H26 -1.174 -1.588 0.414
H27 -1.142 0.923 -1.340
H28 0.668 -0.106 0.959
H29 0.728 2.397 -0.802
H30 2.300 0.526 2.131
H31 4.331 1.322 3.286
H32 4.555 4.673 0.653
H33 2.510 3.887 -0.523

# C=C(C)C1=CC1

88.6 kcal/mol higher:
atom x y z
C1 -0.335 1.106 -1.507
C2 -0.297 0.642 -0.321
C3 -0.623 1.672 0.892
C4 0.257 -0.736 0.099
C5 0.441 -1.658 1.070
C6 0.575 -1.940 -0.468
H7 0.165 0.253 -2.215
H8 -0.509 2.164 -2.083
H9 -0.790 2.502 0.479
H10 0.418 1.706 1.451
H11 -1.551 1.294 1.543
H12 0.383 -1.905 2.151
H13 1.820 -2.077 -0.759
H14 -0.019 -2.590 -0.757

Relaxed:
atom x y z
C1 -0.225 0.940 -1.547
C2 -0.185 0.647 -0.240
C3 -0.519 1.630 0.841
C4 0.199 -0.678 0.181
C5 0.427 -1.549 1.117
C6 0.619 -2.039 -0.296
H7 0.025 0.193 -2.286
H8 -0.511 1.925 -1.890
H9 -0.807 2.591 0.421
H10 0.337 1.779 1.499
H11 -1.339 1.257 1.455
H12 0.472 -1.816 2.156
H13 1.627 -2.180 -0.677
H14 -0.123 -2.700 -0.735

# C=C/C(C[Si](C)(C)C)=N\O

34.5 kcal/mol higher:
atom x y z
C1 -0.283 -2.590 -1.238
C2 0.918 -2.001 -1.208
C3 1.346 -1.067 -0.164
C4 0.427 -0.647 0.940
Si5 -0.654 0.853 0.537
C6 -1.630 1.258 2.079
C7 -1.831 0.508 -0.871
C8 0.466 2.273 0.085
N9 2.754 -0.426 -0.129
O10 3.318 -0.927 -1.224
H11 -0.538 -3.277 -2.031
H12 -1.036 -2.407 -0.486
H13 1.638 -2.214 -1.982
H14 1.040 -0.353 1.795
H15 -0.193 -1.485 1.263
H16 -2.255 2.139 1.923
H17 -0.969 1.465 2.921
H18 -2.285 0.433 2.362
H19 -2.421 1.400 -1.089
H20 -1.297 0.227 -1.779
H21 -2.527 -0.297 -0.629
H22 1.067 2.030 -0.792
H23 -0.114 3.169 -0.139
H24 1.153 2.507 0.898
H25 4.138 -0.464 -1.039

Relaxed:
atom x y z
C1 -0.283 -2.590 -1.238
C2 0.918 -2.001 -1.208
C3 1.346 -1.067 -0.164
C4 0.427 -0.647 0.940
Si5 -0.654 0.853 0.537
C6 -1.630 1.258 2.079
C7 -1.831 0.508 -0.871
C8 0.466 2.273 0.085
N9 2.519 -0.533 -0.134
O10 3.318 -0.927 -1.224
H11 -0.538 -3.277 -2.031
H12 -1.036 -2.407 -0.486
H13 1.638 -2.214 -1.982
H14 1.040 -0.353 1.795
H15 -0.193 -1.485 1.263
H16 -2.255 2.139 1.923
H17 -0.969 1.465 2.921
H18 -2.285 0.433 2.362
H19 -2.421 1.400 -1.089
H20 -1.297 0.227 -1.779
H21 -2.527 -0.297 -0.629
H22 1.067 2.030 -0.792
H23 -0.114 3.169 -0.139
H24 1.153 2.507 0.898
H25 4.138 -0.464 -1.039

# C#CC[C@H](CC(C)=O)OC(C)=O

231.6 kcal/mol higher:
atom x y z
C1 1.195 1.024 -2.522
C2 0.335 0.672 -1.874
C3 -0.900 0.713 -1.147
C4 -0.542 -0.225 0.152
C5 0.407 0.640 0.877
C6 0.118 1.963 1.640
C7 1.174 2.706 2.425
O8 -0.989 2.314 1.569
O9 -0.093 -1.419 -0.113
C10 -1.183 -2.592 -0.445
C11 -0.242 -3.635 -0.840
O12 -2.051 -2.196 -0.620
H13 2.136 1.006 -3.029
H14 -1.512 1.613 -0.770
H15 -1.657 0.073 -1.706
H16 -1.605 -0.176 0.747
H17 1.287 0.667 0.337
H18 0.631 -0.052 1.845
H19 0.595 3.652 2.739
H20 1.853 3.117 1.443
H21 1.504 1.999 3.009
H22 0.425 -3.661 -1.438
H23 0.380 -3.771 0.084
H24 -1.128 -4.518 -1.117

Relaxed:
atom x y z
C1 1.248 1.008 -2.654
C2 0.256 0.824 -1.995
C3 -0.932 0.600 -1.172
C4 -0.622 -0.121 0.138
C5 0.445 0.560 0.967
C6 0.025 1.907 1.511
C7 1.108 2.715 2.174
O8 -1.116 2.308 1.424
O9 -0.104 -1.439 -0.126
C10 -1.008 -2.372 -0.481
C11 -0.336 -3.684 -0.756
O12 -2.190 -2.161 -0.560
H13 2.110 1.173 -3.250
H14 -1.397 1.553 -0.924
H15 -1.664 0.014 -1.724
H16 -1.550 -0.213 0.700
H17 1.360 0.674 0.383
H18 0.702 -0.075 1.820
H19 0.685 3.614 2.611
H20 1.862 2.983 1.434
H21 1.607 2.123 2.941
H22 0.393 -3.557 -1.553
H23 0.199 -4.014 0.132
H24 -1.081 -4.419 -1.039

# C=C[C@H](F)S/C=C\P(C)C

Relaxed:
atom x y z
C1 1.360 -0.878 3.755
C2 1.838 0.044 2.923
C3 1.100 1.286 2.547
F4 -0.079 1.376 3.261
S5 0.789 1.436 0.773
C6 -0.028 -0.088 0.484
C7 -0.544 -0.445 -0.698
P8 -0.487 0.607 -2.174
C9 -2.282 0.631 -2.570
C10 0.054 -0.652 -3.399
H11 1.938 -1.759 3.990
H12 0.392 -0.764 4.220
H13 2.807 -0.065 2.456
H14 1.694 2.173 2.777
H15 -0.092 -0.739 1.348
H16 -1.032 -1.416 -0.760
H17 -2.809 1.223 -1.824
H18 -2.427 1.101 -3.543
H19 -2.706 -0.374 -2.594
H20 -0.040 -0.237 -4.402
H21 -0.545 -1.562 -3.336
H22 1.100 -0.901 -3.231

3.7 kcal/mol higher:
atom x y z
C1 1.350 -0.900 3.753
C2 1.816 0.052 2.941
C3 1.096 1.313 2.537
F4 -0.104 1.404 3.237
S5 0.788 1.404 0.747
C6 -0.033 -0.071 0.487
C7 -0.570 -0.418 -0.694
P8 -0.476 0.593 -2.146
C9 -2.276 0.616 -2.573
C10 0.050 -0.630 -3.425
H11 1.931 -1.785 3.987
H12 0.402 -0.787 4.220
H13 2.800 -0.064 2.431
H14 1.698 2.181 2.786
H15 -0.081 -0.716 1.370
H16 -1.044 -1.400 -0.777
H17 -2.788 1.177 -1.840
H18 -2.404 1.109 -3.536
H19 -2.691 -0.405 -2.590
H20 -0.055 -0.232 -4.440
H21 -0.547 -1.561 -3.339
H22 1.080 -0.908 -3.222

# CP(C)C[C@H]([SiH3])CO

Relaxed:
atom x y z
C1 0.754 -1.840 1.399
P2 -0.806 -1.294 0.608
C3 -1.846 -1.039 2.095
C4 -0.381 0.472 0.252
C5 0.640 0.693 -0.876
Si6 1.007 2.533 -1.017
C7 0.190 0.129 -2.224
O8 0.279 -1.283 -2.315
H9 1.074 -1.145 2.179
H10 0.611 -2.826 1.837
H11 1.536 -1.919 0.644
H12 -2.064 -2.001 2.555
H13 -1.350 -0.398 2.827
H14 -2.792 -0.582 1.807
H15 -1.321 0.969 -0.010
H16 -0.029 0.928 1.183
H17 1.585 0.204 -0.618
H18 2.004 2.791 -2.075
H19 1.524 3.036 0.272
H20 -0.235 3.265 -1.343
H21 -0.830 0.469 -2.438
H22 0.833 0.505 -3.020
H23 -0.381 -1.664 -1.724

29.5 kcal/mol higher:
atom x y z
C1 0.720 -1.813 1.386
P2 -0.748 -1.234 0.666
C3 -1.847 -1.052 2.118
C4 -0.395 0.466 0.254
C5 0.688 0.710 -0.923
Si6 1.000 2.608 -1.050
C7 0.245 0.040 -2.211
O8 0.281 -1.338 -2.305
H9 1.209 -1.101 2.233
H10 0.649 -2.854 1.799
H11 1.575 -1.838 0.624
H12 -2.149 -1.972 2.435
H13 -1.369 -0.359 2.862
H14 -2.755 -0.588 1.802
H15 -1.365 1.011 0.000
H16 -0.012 0.884 1.164
H17 1.563 0.204 -0.651
H18 1.937 2.733 -2.073
H19 1.519 3.014 0.220
H20 -0.278 3.265 -1.379
H21 -0.870 0.452 -2.485
H22 0.915 0.503 -3.006
H23 -0.385 -1.750 -1.736